Calculated conformers (gas phase, atoms numbered as in the SMILES, hydrogens last, ±0.004 eV)

C=CC[C@H](CN)C(=O)O

| conformer | shape | energy above the lowest (eV) |
| --- | --- | --- |
| 1 | C1-C2-C3-C4 -116°; C2-C3-C4-C5 59°; C3-C4-C5-N6 169°; C4-C5-N6-H18 167°; C3-C4-C7-O8 -16°; hydrogen bond O9-H···N6 1.78 Å | 0.000 |
| 2 | C1-C2-C3-C4 -108°; C2-C3-C4-C5 -66°; C3-C4-C5-N6 168°; C4-C5-N6-H18 168°; C3-C4-C7-O8 -13°; hydrogen bond O9-H···N6 1.78 Å | 0.058 |

C=CC[C@H](C[SiH3])C(=O)O

| conformer | shape | energy above the lowest (eV) |
| --- | --- | --- |
| 1 | C1-C2-C3-C4 -112°; C2-C3-C4-C5 -177°; C3-C4-C5-Si6 175°; C3-C4-C7-O8 59°; C4-C7-O9-H21 -180° | 0.000 |
| 2 | C1-C2-C3-C4 114°; C2-C3-C4-C5 -178°; C3-C4-C5-Si6 179°; C3-C4-C7-O8 36°; C4-C7-O9-H21 -176° | 0.008 |
| 3 | C1-C2-C3-C4 114°; C2-C3-C4-C5 -178°; C3-C4-C5-Si6 64°; C3-C4-C7-O8 27°; C4-C7-O9-H21 -177° | 0.008 |
| 4 | C1-C2-C3-C4 -120°; C2-C3-C4-C5 55°; C3-C4-C5-Si6 64°; C3-C4-C7-O8 2°; C4-C7-O9-H21 179° | 0.016 |
| 5 | C1-C2-C3-C4 117°; C2-C3-C4-C5 -66°; C3-C4-C5-Si6 175°; C3-C4-C7-O8 -106°; C4-C7-O9-H21 -179° | 0.029 |

C=CC[C@H](C[Si](C)(C)C)C(=O)O

| conformer | shape | energy above the lowest (eV) |
| --- | --- | --- |
| 1 | C1-C2-C3-C4 -113°; C2-C3-C4-C5 -178°; C3-C4-C5-Si6 173°; C4-C5-Si6-C7 68°; C3-C4-C10-O11 64° | 0.000 |
| 2 | C1-C2-C3-C4 117°; C2-C3-C4-C5 -68°; C3-C4-C5-Si6 164°; C4-C5-Si6-C7 172°; C3-C4-C10-O11 90° | 0.000 |
| 3 | C1-C2-C3-C4 116°; C2-C3-C4-C5 180°; C3-C4-C5-Si6 177°; C4-C5-Si6-C7 74°; C3-C4-C10-O11 -126° | 0.021 |
| 4 | C1-C2-C3-C4 -119°; C2-C3-C4-C5 58°; C3-C4-C5-Si6 161°; C4-C5-Si6-C7 50°; C3-C4-C10-O11 97° | 0.024 |
| 5 | C1-C2-C3-C4 -112°; C2-C3-C4-C5 -67°; C3-C4-C5-Si6 166°; C4-C5-Si6-C7 -68°; C3-C4-C10-O11 87° | 0.032 |

C=CCC[C@H](C(=O)O)[Si](C)(C)C

| conformer | shape | energy above the lowest (eV) |
| --- | --- | --- |
| 1 | C1-C2-C3-C4 -117°; C2-C3-C4-C5 61°; C3-C4-C5-C6 -80°; C4-C5-C6-O7 -37°; C5-C6-O8-H21 177° | 0.000 |
| 2 | C1-C2-C3-C4 -115°; C2-C3-C4-C5 -177°; C3-C4-C5-C6 -67°; C4-C5-C6-O7 -36°; C5-C6-O8-H21 177° | 0.006 |
| 3 | C1-C2-C3-C4 -1°; C2-C3-C4-C5 -179°; C3-C4-C5-C6 -68°; C4-C5-C6-O7 -37°; C5-C6-O8-H21 177° | 0.018 |
| 4 | C1-C2-C3-C4 -111°; C2-C3-C4-C5 -60°; C3-C4-C5-C6 -64°; C4-C5-C6-O7 -38°; C5-C6-O8-H21 177° | 0.021 |
| 5 | C1-C2-C3-C4 -10°; C2-C3-C4-C5 -71°; C3-C4-C5-C6 -72°; C4-C5-C6-O7 -34°; C5-C6-O8-H21 177° | 0.023 |

C=CCC[C@H](C(=O)O)c1ccc([N+](=O)[O-])cc1

| conformer | shape | energy above the lowest (eV) |
| --- | --- | --- |
| 1 | C1-C2-C3-C4 -122°; C2-C3-C4-C5 63°; C3-C4-C5-C6 -178°; C4-C5-C6-O7 -32°; C5-C6-O8-H26 177° | 0.000 |
| 2 | C1-C2-C3-C4 -118°; C2-C3-C4-C5 61°; C3-C4-C5-C6 -77°; C4-C5-C6-O7 -37°; C5-C6-O8-H26 177° | 0.034 |
| 3 | C1-C2-C3-C4 -118°; C2-C3-C4-C5 -179°; C3-C4-C5-C6 -178°; C4-C5-C6-O7 -37°; C5-C6-O8-H26 177° | 0.044 |
| 4 | C1-C2-C3-C4 12°; C2-C3-C4-C5 68°; C3-C4-C5-C6 -179°; C4-C5-C6-O7 -35°; C5-C6-O8-H26 177° | 0.054 |
| 5 | C1-C2-C3-C4 -109°; C2-C3-C4-C5 -60°; C3-C4-C5-C6 -61°; C4-C5-C6-O7 -42°; C5-C6-O8-H26 177° | 0.054 |

C=CCC[C@H](OC)C(=O)O

| conformer | shape | energy above the lowest (eV) |
| --- | --- | --- |
| 1 | C1-C2-C3-C4 118°; C2-C3-C4-C5 178°; C3-C4-C5-O6 56°; C4-C5-O6-C7 73°; C4-C5-C8-O9 -51°; hydrogen bond O10-H···O6 1.87 Å | 0.000 |
| 2 | C1-C2-C3-C4 -111°; C2-C3-C4-C5 66°; C3-C4-C5-O6 -173°; C4-C5-O6-C7 159°; C4-C5-C8-O9 -83°; hydrogen bond O10-H···O6 1.99 Å | 0.010 |
| 3 | C1-C2-C3-C4 -117°; C2-C3-C4-C5 -178°; C3-C4-C5-O6 57°; C4-C5-O6-C7 74°; C4-C5-C8-O9 -51°; hydrogen bond O10-H···O6 1.88 Å | 0.012 |
| 4 | C1-C2-C3-C4 -119°; C2-C3-C4-C5 -176°; C3-C4-C5-O6 62°; C4-C5-O6-C7 168°; C4-C5-C8-O9 110° | 0.014 |
| 5 | C1-C2-C3-C4 117°; C2-C3-C4-C5 179°; C3-C4-C5-O6 61°; C4-C5-O6-C7 167°; C4-C5-C8-O9 112° | 0.016 |